Bonds broken and formed (calculated, isolated molecules, 298.15 K, bond dissociation enthalpies in kcal/mol, ±0.5 kcal/mol)

2-(4-aminophenyl)thiophene, Nc1ccc(-c2cccs2)cc1 + hydrogen, [H][H] -> aniline, Nc1ccccc1 + thiophene, c1ccsc1: ΔH -2.9 kcal/mol
  broken: C-C in 2-(4-aminophenyl)thiophene, Nc1ccc(-c2cccs2)cc1 124.5, H-H in hydrogen, [H][H] 104.1
  formed: C-H in aniline, Nc1ccccc1 113.6, C-H in thiophene, c1ccsc1 117.9

C=CCOc1cccc(CN)c1 + chloromethane, CCl -> COc1cccc(CN)c1 + C=CCCl: ΔH 0.4 kcal/mol
  broken: O-C in C=CCOc1cccc(CN)c1 50.8, C-Cl in chloromethane, CCl 83.6
  formed: O-C in COc1cccc(CN)c1 64.6, C-Cl in C=CCCl 69.4

N#CCCC(C#N)C(=O)O + hydrogen fluoride, F -> N#CCCC(F)C(=O)O + hydrogen cyanide, C#N: ΔH 15.4 kcal/mol
  broken: C-C in N#CCCC(C#N)C(=O)O 109.1, F-H in hydrogen fluoride, F 136.3
  formed: C-F in N#CCCC(F)C(=O)O 103.7, C-H in hydrogen cyanide, C#N 126.3